Calculated positions (Å), relaxed molecules. Atoms in the order of the SMILES, hydrogens last

| atom | x (Å) | y (Å) | z (Å) |
| --- | --- | --- | --- |
| C1 | 1.122 | -1.198 | 2.279 |
| C2 | 0.817 | -1.642 | 1.065 |
| C3 | -0.370 | -1.130 | 0.329 |
| O4 | 0.055 | -0.508 | -0.843 |
| C5 | -0.910 | 0.161 | -1.553 |
| C6 | -1.136 | 1.465 | -1.399 |
| S7 | -0.402 | 2.482 | -0.123 |
| C8 | 1.278 | 2.456 | -0.762 |
| O9 | -0.387 | 1.713 | 1.147 |
| N10 | -1.275 | -2.323 | -0.020 |
| O11 | -1.897 | -2.791 | 0.914 |
| O12 | -1.305 | -2.713 | -1.173 |
| H13 | 1.994 | -1.563 | 2.801 |
| H14 | 0.512 | -0.451 | 2.766 |
| H15 | 1.426 | -2.370 | 0.543 |
| H16 | -0.989 | -0.476 | 0.938 |
| H17 | -1.444 | -0.442 | -2.277 |
| H18 | -1.877 | 1.953 | -2.017 |
| H19 | 1.879 | 3.038 | -0.067 |
| H20 | 1.620 | 1.424 | -0.801 |
| H21 | 1.287 | 2.914 | -1.748 |

Bonds of each atom but hydrogen, with their lengths:
C1: C2 1.328, H13 1.080, H14 1.080
C2: C1 1.328, C3 1.488, H15 1.083
C3: C2 1.488, O4 1.393, N10 1.538, H16 1.087
O4: C3 1.393, C5 1.372
C5: O4 1.372, C6 1.332, H17 1.083
C6: C5 1.332, S7 1.789, H18 1.081
S7: C6 1.789, C8 1.798, O9 1.485
C8: S7 1.798, H19 1.088, H20 1.088, H21 1.087
O9: S7 1.485
N10: C3 1.538, O11 1.216, O12 1.218
O11: N10 1.216
O12: N10 1.218

Double bonds: C1=C2, C5=C6, S7=O9, N10=O11

C3 [C@@H]: H16, O4, N10 clockwise seen from C2
C5=C6 Z: O4 and S7 on the same side

SMILES: C=C[C@@H](O/C=C\[S@](C)=O)[N+](=O)[O-]


| atom | x (Å) | y (Å) | z (Å) |
| --- | --- | --- | --- |
| C1 | 3.657 | -2.290 | 1.584 |
| C2 | 2.775 | -1.293 | 1.539 |
| C3 | 2.496 | -0.466 | 0.317 |
| C4 | 1.078 | -0.619 | -0.143 |
| C5 | 0.182 | 0.377 | -0.182 |
| C6 | -1.189 | 0.211 | -0.614 |
| C7 | -2.082 | 1.218 | -0.661 |
| C8 | -3.449 | 1.046 | -1.096 |
| C9 | -4.355 | 2.021 | -1.152 |
| F10 | -4.053 | 3.280 | -0.796 |
| H11 | 4.248 | -2.552 | 0.716 |
| H12 | 3.815 | -2.863 | 2.485 |
| H13 | 2.190 | -1.053 | 2.421 |
| H14 | 3.182 | -0.769 | -0.477 |
| H15 | 2.688 | 0.589 | 0.531 |
| H16 | 0.770 | -1.617 | -0.439 |
| H17 | 0.484 | 1.376 | 0.119 |
| H18 | -1.497 | -0.786 | -0.913 |
| H19 | -1.776 | 2.214 | -0.363 |
| H20 | -3.782 | 0.063 | -1.402 |
| H21 | -5.379 | 1.916 | -1.473 |

Bonds of each atom but hydrogen, with their lengths:
C1: C2 1.332, H11 1.082, H12 1.079
C2: C1 1.332, C3 1.502, H13 1.085
C3: C2 1.502, C4 1.499, H14 1.092, H15 1.093
C4: C3 1.499, C5 1.340, H16 1.086
C5: C4 1.340, C6 1.447, H17 1.086
C6: C5 1.447, C7 1.347, H18 1.085
C7: C6 1.347, C8 1.445, H19 1.084
C8: C7 1.445, C9 1.332, H20 1.082
C9: C8 1.332, F10 1.343, H21 1.078
F10: C9 1.343

Double bonds: C1=C2, C4=C5, C6=C7, C8=C9

C4=C5 E: C3 and C6 on opposite sides
C6=C7 E: C5 and C8 on opposite sides
C8=C9 Z: C7 and F10 on the same side

SMILES: C=CC/C=C/C=C/C=C\F